Conformers, computed (gas phase, atoms numbered as in the SMILES, hydrogens last, from a machine-learned potential, ±0.004 eV):

CN(C)[C@@H]1COC(=O)[C@@H]1OC(F)(F)F

conformer: shape | energy above the lowest (eV)
- 1: C1-N2-C4-C5 -166°; C7-C9-O10-C11 140°; C9-O10-C11-F12 56° | 0.000
- 2: C1-N2-C4-C5 -75°; C7-C9-O10-C11 153°; C9-O10-C11-F12 54° | 0.008
- 3: C1-N2-C4-C5 178°; C7-C9-O10-C11 99°; C9-O10-C11-F12 -180° | 0.040
- 4: C1-N2-C4-C5 -165°; C7-C9-O10-C11 74°; C9-O10-C11-F12 19° | 0.098

S=C(CBr)Cc1ccccc1

- 1: S1-C2-C3-Br4 121°; S1-C2-C5-C6 116°; C2-C5-C6-C7 103° | 0.000
- 2: S1-C2-C3-Br4 107°; S1-C2-C5-C6 -15°; C2-C5-C6-C7 97° | 0.086
- 3: S1-C2-C3-Br4 -121°; S1-C2-C5-C6 72°; C2-C5-C6-C7 110° | 0.116
- 4: S1-C2-C3-Br4 87°; S1-C2-C5-C6 -120°; C2-C5-C6-C7 74° | 0.121

C#CCC(=O)CC

- 1: C2-C3-C4-O5 149°; C3-C4-C6-C7 -172° | 0.000
- 2: C2-C3-C4-O5 132°; C3-C4-C6-C7 -179° | 0.005
- 3: C2-C3-C4-O5 143°; C3-C4-C6-C7 -58° | 0.035
- 4: C2-C3-C4-O5 -131°; C3-C4-C6-C7 -114° | 0.050
- 5: C2-C3-C4-O5 0°; C3-C4-C6-C7 180° | 0.051

Br[C@@H]1CN(c2ccccc2)CCO1

conformer: shape; energy above the lowest (eV)
- 1: C3-N4-C5-C6 -58°; 0.000
- 2: C3-N4-C5-C6 46°; 0.089
- 3: C3-N4-C5-C6 -8°; 0.119
- 4: C3-N4-C5-C6 -154°; 0.192
- 5: C3-N4-C5-C6 120°; 0.208

CCCC=N

conformer: shape | energy above the lowest (eV)
- 1: C1-C2-C3-C4 180°; C2-C3-C4-N5 -1° | 0.000
- 2: C1-C2-C3-C4 -178°; C2-C3-C4-N5 -116° | 0.009
- 3: C1-C2-C3-C4 -72°; C2-C3-C4-N5 -8° | 0.012
- 4: C1-C2-C3-C4 179°; C2-C3-C4-N5 0° | 0.025
- 5: C1-C2-C3-C4 -65°; C2-C3-C4-N5 120° | 0.033

Sc1cccnc1SCc1cncnc1

- 1: H16-S1-C2-C3 -143°; N6-C7-S8-C9 11°; C7-S8-C9-C10 72°; S8-C9-C10-C11 64° | 0.000
- 2: H16-S1-C2-C3 141°; N6-C7-S8-C9 4°; C7-S8-C9-C10 74°; S8-C9-C10-C11 63° | 0.011
- 3: H16-S1-C2-C3 143°; N6-C7-S8-C9 -4°; C7-S8-C9-C10 -177°; S8-C9-C10-C11 91° | 0.051